# Computed bonds broken and formed (gas phase, 298.15 K, bond dissociation enthalpies in kJ/mol, from a machine-learned potential, ±1.8 kJ/mol)

CC(N)CN + CCl -> C + NCC(N)CCl; broken H-C in CC(N)CN 426.9, C-Cl in CCl 349.7; formed H-C in C 438.0, C-Cl in NCC(N)CCl 358.5; ΔH 776.6 - 796.5 = -19.9 kJ/mol